Computed conformers (isolated molecules, atoms numbered as in the SMILES, hydrogens last, ±0.4 kJ/mol)

O/N=C/c1cncnc1NCc1ccnnc1

| conformer | shape | energy above the lowest (kJ/mol) |
| --- | --- | --- |
| 1 | H18-O1-N2-C3 180°; N2-C3-C4-C5 -179°; N8-C9-N10-C11 0°; C9-N10-C11-C12 78°; N10-C11-C12-C13 3°; hydrogen bond N10-H···N2 1.98 Å | 0.0 |
| 2 | H18-O1-N2-C3 -180°; N2-C3-C4-C5 -179°; N8-C9-N10-C11 4°; C9-N10-C11-C12 72°; N10-C11-C12-C13 -130°; hydrogen bond N10-H···N2 1.98 Å | 1.5 |
| 3 | H18-O1-N2-C3 179°; N2-C3-C4-C5 180°; N8-C9-N10-C11 4°; C9-N10-C11-C12 80°; N10-C11-C12-C13 79°; hydrogen bond N10-H···N2 1.98 Å | 3.0 |
| 4 | H18-O1-N2-C3 -179°; N2-C3-C4-C5 -180°; N8-C9-N10-C11 0°; C9-N10-C11-C12 -178°; N10-C11-C12-C13 99°; hydrogen bond N10-H···N2 1.97 Å | 4.3 |

CC[C@H]1C[C@@H](C)C1

| conformer | shape | energy above the lowest (kJ/mol) |
| --- | --- | --- |
| 1 | C1-C2-C3-C4 -173° | 0.0 |
| 2 | C1-C2-C3-C4 -54° | 5.3 |
| 3 | C1-C2-C3-C4 72° | 7.3 |

CC[C@H]1C[C@H](C)C1

| conformer | shape | energy above the lowest (kJ/mol) |
| --- | --- | --- |
| 1 | C1-C2-C3-C4 69° | 0.0 |
| 2 | C1-C2-C3-C4 -173° | 0.4 |
| 3 | C1-C2-C3-C4 -51° | 5.3 |
| 4 | C1-C2-C3-C4 -54° | 5.9 |

CC(=O)O/C=C/Cc1ccccc1

| conformer | shape | energy above the lowest (kJ/mol) |
| --- | --- | --- |
| 1 | C1-C2-O4-C5 179°; C2-O4-C5-C6 176°; C5-C6-C7-C8 119°; C6-C7-C8-C9 -60° | 0.0 |
| 2 | C1-C2-O4-C5 179°; C2-O4-C5-C6 180°; C5-C6-C7-C8 118°; C6-C7-C8-C9 119° | 0.0 |
| 3 | C1-C2-O4-C5 180°; C2-O4-C5-C6 178°; C5-C6-C7-C8 0°; C6-C7-C8-C9 89° | 0.9 |